# Electron affinities of radicals (calculated, gas phase, 298.15 K, machine-learned potential, ±0.5 kcal/mol)

radical: anion | electron affinity (kcal/mol)
- [NH]CC1CCC(O)CC1: [NH-]CC1CCC(O)CC1 | 19.8
- O=CCC(=O)[C]1CO1: O=CCC(=O)[C-]1CO1 | 43.7
- CC(C)(C)[C]1CC1=O: CC(C)(C)[C-]1CC1=O | 43.7
- NCC1CCC([O])CC1: NCC1CCC([O-])CC1 | 47.5
- [CH2]C(=O)OC(C)=NC: [CH2-]C(=O)OC(C)=NC | 53.5
- [O]Cc1cnsc1: [O-]Cc1cnsc1 | 54.9
- O=C[CH]C(=O)C1CO1: O=C[CH-]C(=O)C1CO1 | 70.2
- [C]#CC1C=CC(F)C=C1: [C-]#CC1C=CC(F)C=C1 | 75.0
- [O]B(O)C1CCCC1O: [O-]B(O)C1CCCC1O | 76.5